Distorted molecules: computed positions (Å), relaxed positions (Å), forces (eV/Å, ±0.009) and work on the way back, half of force times distance (eV); atoms in the order of the SMILES, hydrogens last

FC(F)(F)/C=C\C=N\Cl

atom x y z x0 y0 z0 Fx Fy Fz work
F1 0.932 -2.693 -0.888 0.930 -2.683 -0.894 0.052 0.077 0.082 0.000
C2 0.255 -1.633 -0.468 0.238 -1.624 -0.475 -1.048 0.599 -0.591 0.014
F3 -0.757 -1.410 -1.355 -0.759 -1.424 -1.346 0.391 -0.318 0.225 0.003
F4 -0.344 -1.941 0.685 -0.332 -1.953 0.693 0.146 -0.169 0.127 0.002
C5 1.100 -0.406 -0.365 1.132 -0.427 -0.350 1.471 -1.220 -0.127 0.035
C6 0.691 0.774 0.066 0.712 0.776 0.056 0.701 0.764 0.011 0.008
C7 -0.648 1.127 0.435 -0.660 1.100 0.423 -0.639 -1.280 -0.509 0.024
N8 -0.854 2.318 0.815 -0.880 2.305 0.798 0.175 0.654 0.290 -0.009
Cl9 -2.477 2.578 1.212 -2.527 2.592 1.204 -0.684 0.354 0.194 0.019
H10 2.165 -0.572 -0.600 2.165 -0.599 -0.609 -0.719 0.148 0.076 -0.002
H11 1.432 1.562 0.137 1.420 1.590 0.128 -0.141 0.020 0.015 0.001
H12 -1.448 0.378 0.322 -1.439 0.347 0.374 0.297 0.374 0.206 0.001

Sum of the work: 0.096 eV. Energy above the relaxed shape: 0.096 eV

Nc1ccc(/C=C/C=C/C=C/C(F)F)cc1

atom x y z x0 y0 z0 Fx Fy Fz work
N1 1.048 4.431 -4.192 1.018 4.563 -4.184 2.405 7.246 -2.051 0.434
C2 0.805 3.392 -3.426 0.851 3.428 -3.394 0.157 0.935 3.522 0.077
C3 0.516 3.553 -2.024 0.513 3.546 -2.041 -0.838 0.689 -0.106 0.000
C4 0.224 2.399 -1.294 0.291 2.422 -1.266 1.268 0.276 -0.938 0.033
C5 0.426 1.090 -1.811 0.392 1.133 -1.808 -0.010 2.563 -3.910 0.049
C6 0.194 -0.038 -1.035 0.179 -0.084 -1.036 0.312 -2.930 -1.809 0.066
C7 -0.184 -0.154 0.221 -0.135 -0.179 0.272 0.512 -0.732 0.951 0.046
C8 -0.276 -1.385 0.921 -0.311 -1.445 0.937 -1.156 -0.809 0.926 0.052
C9 -0.684 -1.480 2.225 -0.611 -1.583 2.245 1.242 -4.070 -0.812 0.247
C10 -0.748 -2.867 2.887 -0.766 -2.873 2.879 -0.599 1.972 -1.177 0.004
C11 -1.049 -3.017 4.185 -1.053 -3.037 4.176 1.089 -3.356 -4.188 0.050
C12 -1.195 -4.327 4.764 -1.210 -4.370 4.818 -1.986 -1.406 3.586 0.142
F13 -0.384 -4.463 5.882 -0.371 -4.470 5.890 0.475 0.480 0.065 0.002
F14 -0.908 -5.355 4.017 -0.889 -5.375 3.965 0.766 -1.245 -2.026 0.072
C15 0.733 0.973 -3.291 0.726 1.030 -3.162 -1.076 6.521 6.072 0.581
C16 0.931 2.196 -3.979 0.950 2.151 -3.946 0.047 -6.339 -2.069 0.109
H17 1.321 5.376 -3.708 1.294 5.387 -3.678 -1.127 -2.642 -0.874 -0.012
H18 1.673 4.440 -5.038 1.590 4.422 -4.999 -1.207 -1.039 1.361 0.086
H19 0.402 4.616 -1.533 0.424 4.530 -1.600 0.315 -2.273 -1.202 0.141
H20 0.009 2.525 -0.259 0.037 2.552 -0.223 -0.289 -0.036 0.633 0.007
H21 0.334 -0.980 -1.617 0.293 -1.010 -1.591 -0.122 0.494 0.632 0.003
H22 -0.250 0.682 0.833 -0.258 0.714 0.875 -0.414 1.629 0.908 0.047
H23 -0.135 -2.312 0.354 -0.187 -2.339 0.333 0.019 0.283 0.213 -0.007
H24 -0.774 -0.684 2.885 -0.736 -0.699 2.861 -0.352 1.603 0.790 -0.028
H25 -0.691 -3.745 2.227 -0.635 -3.749 2.256 0.233 0.485 0.397 0.011
H26 -1.214 -2.287 4.803 -1.195 -2.189 4.835 -0.771 4.200 3.216 0.250
H27 -2.198 -4.597 5.224 -2.219 -4.562 5.186 0.589 0.993 -0.779 0.026
H28 0.867 0.063 -3.613 0.813 0.047 -3.607 0.689 -4.489 -2.263 0.011
H29 1.179 1.998 -5.054 1.203 2.037 -4.993 -0.172 0.998 0.929 0.046

Sum of the work: 2.544 eV. Energy above the relaxed shape: 2.523 eV

OCC[C@@H]1CCC=C[C@H]1CO

atom x y z x0 y0 z0 Fx Fy Fz work
O1 0.239 0.861 -2.826 0.239 0.861 -2.826 0.030 0.010 0.011 0.000
C2 0.204 -0.545 -2.658 0.204 -0.545 -2.658 -0.027 -0.008 0.017 0.000
C3 -0.388 -1.001 -1.330 -0.388 -1.001 -1.330 -0.019 0.047 -0.016 0.000
C4 0.385 -0.445 -0.129 0.385 -0.445 -0.129 0.212 0.151 0.122 0.000
C5 0.379 -1.397 1.067 0.379 -1.397 1.067 -0.024 0.017 0.021 0.000
C6 -1.017 -1.570 1.649 -1.017 -1.570 1.649 0.006 -0.003 -0.009 0.000
C7 -1.640 -0.233 1.916 -1.640 -0.233 1.916 -0.021 -0.011 0.021 0.000
C8 -1.217 0.887 1.327 -1.217 0.887 1.327 -0.072 -0.100 -0.070 0.000
C9 -0.145 0.944 0.276 -0.145 0.944 0.276 -0.072 0.823 0.354 0.000
C10 0.953 1.947 0.714 0.985 1.871 0.684 2.229 -5.217 -1.780 0.261
O11 1.773 2.099 -0.488 1.773 2.099 -0.488 -0.445 0.460 0.668 0.000
H12 0.879 1.234 -2.208 0.879 1.234 -2.208 -0.022 0.000 -0.008 0.000
H13 1.210 -0.966 -2.758 1.210 -0.966 -2.758 0.014 0.009 -0.002 0.000
H14 -0.396 -0.928 -3.483 -0.396 -0.928 -3.483 -0.002 -0.006 -0.005 0.000
H15 -1.440 -0.711 -1.270 -1.440 -0.711 -1.270 0.007 0.003 -0.006 0.000
H16 -0.357 -2.095 -1.320 -0.357 -2.095 -1.320 0.007 0.003 0.016 0.000
H17 1.426 -0.323 -0.444 1.426 -0.323 -0.444 0.000 0.005 0.008 0.000
H18 1.031 -0.995 1.848 1.031 -0.995 1.848 -0.003 -0.001 -0.009 0.000
H19 0.794 -2.361 0.769 0.794 -2.361 0.769 0.001 -0.005 -0.008 0.000
H20 -0.970 -2.146 2.574 -0.970 -2.146 2.574 -0.003 -0.002 0.006 0.000
H21 -1.649 -2.146 0.965 -1.649 -2.146 0.965 0.007 0.010 0.005 0.000
H22 -2.464 -0.184 2.618 -2.464 -0.184 2.618 0.013 0.000 0.010 0.000
H23 -1.699 1.827 1.571 -1.699 1.827 1.571 -0.014 0.008 0.004 0.000
H24 -0.595 1.406 -0.606 -0.595 1.406 -0.606 -0.034 -0.034 -0.017 0.000
H25 1.593 1.415 1.471 1.593 1.415 1.471 -0.601 0.769 -0.306 0.000
H26 0.583 2.816 1.059 0.583 2.816 1.059 -1.243 3.048 1.065 0.000
H27 2.497 2.687 -0.271 2.497 2.687 -0.271 0.075 0.026 -0.093 0.000

Sum of the work: 0.261 eV. Energy above the relaxed shape: 0.245 eV